## Bonds broken and formed, computed (gas phase, 298.15 K, bond dissociation enthalpies in kJ/mol, machine-learned potential, ±2 kJ/mol)

C=CC1COC(N)C1 + hydrogen, [H][H] -> NC1CCCO1 + ethylene, C=C
Broken: C-C in C=CC1COC(N)C1 413.2, H-H in hydrogen, [H][H] 435.4
Formed: C-H in NC1CCCO1 409.4, C-H in ethylene, C=C 462.1
ΔH = 848.6 - 871.5 = -22.9 kJ/mol

OB(O)CC(O)O + chlorine, ClCl -> OB(O)CC(O)(O)Cl + hydrogen chloride, Cl
Broken: C-H in OB(O)CC(O)O 401.4, Cl-Cl in chlorine, ClCl 242.0
Formed: C-Cl in OB(O)CC(O)(O)Cl 350.3, H-Cl in hydrogen chloride, Cl 431.1
ΔH = 643.4 - 781.4 = -138.0 kJ/mol

COC(=O)C(C)CCN + hydrogen chloride, Cl -> COC(=O)C(Cl)CCN + methane, C
Broken: C-C in COC(=O)C(C)CCN 350.1, Cl-H in hydrogen chloride, Cl 431.1
Formed: C-Cl in COC(=O)C(Cl)CCN 317.2, C-H in methane, C 438.0
ΔH = 781.2 - 755.2 = 26.0 kJ/mol

CC(C)COC(=O)CO + hydrogen sulfide, S -> methanethiol, CS + CCCOC(=O)CO
Broken: C-C in CC(C)COC(=O)CO 373.0, S-H in hydrogen sulfide, S 380.5
Formed: C-S in methanethiol, CS 311.1, C-H in CCCOC(=O)CO 416.1
ΔH = 753.5 - 727.2 = 26.3 kJ/mol